Isomers, computed (gas phase, 298.15 K):

C7H15OP (±0.018 eV)

isomer                  ΔH relative to the lowest isomer listed (eV)
C[C@@H]1C[C@H]1OCP(C)C  1.158
CP(C)C1CCOCC1           0.026
CP(C)[C@@H]1CCCCO1      0.000

C12H15NO (±0.03 eV)

isomer                    ΔH relative to the lowest isomer listed (eV)
C=CC/C=C(\O)Cc1ccc(N)cc1  1.090
C=CCC/C(O)=C/c1ccc(N)cc1  0.996
CC(=O)N/C=C(/C)Cc1ccccc1  0.000

C9H16O3S (±0.01 eV)

isomer                           ΔH relative to the lowest isomer listed (eV)
C=C[C@@H](CCO)OC/C=C\[S@](C)=O   0.124
C=C[C@@H](CCO)OC/C=C/[S@@](C)=O  0.046
C=C[C@@H](CCO)OC/C=C/[S@](C)=O   0.031
C=C[C@@H](CCO)OC/C=C\[S@@](C)=O  0.000

C4H6ClNO3S (±0.009 eV)

isomer                   ΔH relative to the lowest isomer listed (eV)
CS(=O)(=O)/C=N/C(=O)CCl  0.021
CS(=O)(=O)/C=N\C(=O)CCl  0.000

C10H16OS (±0.01 eV)

isomer                    ΔH relative to the lowest isomer listed (eV)
C=CC/C=C/S[C@@H](C=C)COC  0.019
C=CC/C=C\S[C@@H](C=C)COC  0.000

C14H14N4O3S (±0.014 eV)

isomer                                         ΔH relative to the lowest isomer listed (eV)
O=S(=O)(Nc1ccccc1)[C@@H]1CCC[C@@H]1C#Cc1nnon1  0.106
O=S(=O)(Nc1ccccc1)[C@@H]1CCC[C@H]1C#Cc1nnon1   0.000

C5H6O3 (±0.008 eV)

isomer                     ΔH relative to the lowest isomer listed (eV)
O=C([C@@H]1CO1)[C@@H]1CO1  0.023
O=C([C@@H]1CO1)[C@H]1CO1   0.000

C9H12O4S (±0.03 eV)

isomer                            ΔH relative to the lowest isomer listed (eV)
C#CCCC(=O)O[C@@H](C=C)S(C)(=O)=O  2.400
COC(=O)COCOCc1cccs1               0.894
COc1ccc(COS(C)(=O)=O)cc1          0.519
C=C[C@@H](CC(=O)O)S/C=C/C(=O)OC   0.320
O=C(OCCCO)OCc1cccs1               0.000